Vibrations of CS[C@H](CC[C@@H](O)n1cnnn1)[C@@]1(C(F)(F)F)CCCCO1, C12H19F3N4O2S (computed, isolated molecules, harmonic):

Frequencies (harmonic, cm-1): 16, 22, 34, 40, 61, 67, 88, 97, 110, 138, 156, 160, 186, 193, 204, 216, 236, 271, 293, 305, 306, 320, 361, 377, 383, 423, 455, 464, 470, 507, 549, 565, 586, 618, 686, 688, 718, 731, 747, 758, 808, 825, 829, 870, 871, 905, 918, 955, 964, 979, 980, 989, 1000, 1043, 1056, 1072, 1078, 1082, 1093, 1115, 1132, 1138, 1142, 1164, 1179, 1187, 1199, 1213, 1215, 1225, 1242, 1262, 1280, 1294, 1300, 1314, 1322, 1339, 1346, 1362, 1366, 1375, 1386, 1396, 1399, 1410, 1420, 1449, 1476, 1477, 1484, 1489, 1494, 1496, 1506, 1509, 1514, 1529, 3034, 3043, 3052, 3056, 3057, 3062, 3065, 3070, 3072, 3091, 3096, 3104, 3117, 3118, 3125, 3140, 3166, 3296, 3822
Zero-point energy: 859 kJ/mol
Entropy at 298.15 K (vibrations below 60 cm^-1 counted as 60): 648.0 J/(mol K)
Rotational constants (GHz): 0.474, 0.126, 0.113